Conformers (calculated, isolated molecules, atoms numbered as in the SMILES, hydrogens last, ±0.4 kJ/mol)

**CN(C)[C@H]1[C@@H](NOCC(F)F)OCC[C@@]1(C#N)CO**

| conformer | shape | ΔE (kJ/mol) |
| --- | --- | --- |
| 1 | C1-N2-C4-C5 93°; C4-C5-N6-O7 -163°; C5-N6-O7-C8 -111°; N6-O7-C8-C9 -70°; O7-C8-C9-F10 179°; N2 on C4 axial; N6 on C5 equatorial; C16 on C15 axial; C18 on C15 equatorial; hydrogen bond O19-H···N2 1.94 Å | 0.0 |
| 2 | C1-N2-C4-C5 169°; C4-C5-N6-O7 -150°; C5-N6-O7-C8 -113°; N6-O7-C8-C9 -70°; O7-C8-C9-F10 179°; N2 on C4 equatorial; N6 on C5 axial; C16 on C15 equatorial; C18 on C15 axial; hydrogen bond O19-H···N2 2.02 Å | 2.0 |
| 3 | C1-N2-C4-C5 144°; C4-C5-N6-O7 -66°; C5-N6-O7-C8 -115°; N6-O7-C8-C9 -70°; O7-C8-C9-F10 178°; N2 on C4 axial; N6 on C5 equatorial; C16 on C15 axial; C18 on C15 equatorial; hydrogen bond N6-H···N2 2.27 Å | 10.3 |
| 4 | C1-N2-C4-C5 -40°; C4-C5-N6-O7 -161°; C5-N6-O7-C8 -127°; N6-O7-C8-C9 -86°; O7-C8-C9-F10 -61°; N2 on C4 axial; N6 on C5 equatorial; C16 on C15 axial; C18 on C15 equatorial | 16.6 |
| 5 | C1-N2-C4-C5 149°; C4-C5-N6-O7 79°; C5-N6-O7-C8 -128°; N6-O7-C8-C9 -176°; O7-C8-C9-F10 73°; N2 on C4 axial; N6 on C5 equatorial; C16 on C15 axial; C18 on C15 equatorial | 18.4 |

**CN(C)[C@H]1[C@H](O)[C@H]1C[C@H]1CC[C@H]1NN**

| conformer | shape | ΔE (kJ/mol) |
| --- | --- | --- |
| 1 | C1-N2-C4-C5 -175°; C4-C5-O6-H23 -144°; C5-C7-C8-C9 161°; C7-C8-C9-C10 167°; C11-C12-N13-N14 -83°; hydrogen bond N13-H···N2 2.20 Å | 0.0 |
| 2 | C1-N2-C4-C5 -154°; C4-C5-O6-H23 -143°; C5-C7-C8-C9 -82°; C7-C8-C9-C10 -177°; C11-C12-N13-N14 -80° | 2.9 |
| 3 | C1-N2-C4-C5 -157°; C4-C5-O6-H23 -127°; C5-C7-C8-C9 -29°; C7-C8-C9-C10 -161°; C11-C12-N13-N14 -157° | 5.2 |
| 4 | C1-N2-C4-C5 82°; C4-C5-O6-H23 -145°; C5-C7-C8-C9 -82°; C7-C8-C9-C10 70°; C11-C12-N13-N14 -78° | 7.0 |
| 5 | C1-N2-C4-C5 84°; C4-C5-O6-H23 74°; C5-C7-C8-C9 -89°; C7-C8-C9-C10 77°; C11-C12-N13-N14 -179° | 8.3 |

**CN(C)[C@H]1[C@@H](O)[C@H]1C[C@H]1CC[C@@H]1NN**

| conformer | shape | ΔE (kJ/mol) |
| --- | --- | --- |
| 1 | C1-N2-C4-C5 -147°; C4-C5-O6-H23 7°; C5-C7-C8-C9 -83°; C7-C8-C9-C10 -66°; C11-C12-N13-N14 -64°; hydrogen bond O6-H···N2 2.10 Å | 0.0 |
| 2 | C1-N2-C4-C5 -148°; C4-C5-O6-H23 8°; C5-C7-C8-C9 -89°; C7-C8-C9-C10 65°; C11-C12-N13-N14 178°; hydrogen bond O6-H···N2 2.10 Å | 3.0 |
| 3 | C1-N2-C4-C5 90°; C4-C5-O6-H23 8°; C5-C7-C8-C9 -87°; C7-C8-C9-C10 69°; C11-C12-N13-N14 77°; hydrogen bond O6-H···N2 2.09 Å | 3.4 |
| 4 | C1-N2-C4-C5 -150°; C4-C5-O6-H23 11°; C5-C7-C8-C9 -177°; C7-C8-C9-C10 -44°; C11-C12-N13-N14 65°; hydrogen bond O6-H···N2 2.15 Å | 7.6 |

**CN(C)[C@H]1[C@H]([P@](C)CN)[C@@H](Cl)[C@@H](NC(=O)c2ncco2)N1C**

| conformer | shape | ΔE (kJ/mol) |
| --- | --- | --- |
| 1 | C1-N2-C4-C5 155°; C4-C5-P6-C7 164°; C5-P6-C8-N9 45°; P6-C8-N9-H36 -79°; C10-C12-N13-C14 -135°; hydrogen bond N9-H···N2 2.27 Å | 0.0 |
| 2 | C1-N2-C4-C5 74°; C4-C5-P6-C7 48°; C5-P6-C8-N9 -92°; P6-C8-N9-H36 -46°; C10-C12-N13-C14 -79° | 17.3 |
| 3 | C1-N2-C4-C5 152°; C4-C5-P6-C7 -79°; C5-P6-C8-N9 66°; P6-C8-N9-H36 -167°; C10-C12-N13-C14 -132° | 17.8 |
| 4 | C1-N2-C4-C5 71°; C4-C5-P6-C7 -78°; C5-P6-C8-N9 179°; P6-C8-N9-H36 -66°; C10-C12-N13-C14 -93° | 24.4 |

**CN(C)[C@H]1[C@H](S(N)(=O)=O)[C@@H]2CN[C@@]21S**

| conformer | shape | ΔE (kJ/mol) |
| --- | --- | --- |
| 1 | C1-N2-C4-C5 56°; C4-C5-S6-N7 -155°; C5-S6-N7-H23 112°; N12-C13-S14-H29 -155° | 0.0 |
| 2 | C1-N2-C4-C5 56°; C4-C5-S6-N7 -157°; C5-S6-N7-H23 114°; N12-C13-S14-H29 38° | 1.7 |
| 3 | C1-N2-C4-C5 56°; C4-C5-S6-N7 95°; C5-S6-N7-H23 116°; N12-C13-S14-H29 -157° | 2.6 |
| 4 | C1-N2-C4-C5 177°; C4-C5-S6-N7 93°; C5-S6-N7-H23 -117°; N12-C13-S14-H29 37° | 3.4 |
| 5 | C1-N2-C4-C5 56°; C4-C5-S6-N7 -37°; C5-S6-N7-H23 -121°; N12-C13-S14-H29 38° | 8.3 |

**CN(C)[C@H]1[C@H](S(N)(=O)=O)CCC[C@]1(C(F)F)N(C)C**

| conformer | shape | ΔE (kJ/mol) |
| --- | --- | --- |
| 1 | C1-N2-C4-C5 90°; C4-C5-S6-N7 -89°; C5-S6-N7-H28 -163°; C12-C13-C14-F15 -70°; C12-C13-N17-C18 170°; N2 on C4 axial; S6 on C5 axial; C14 on C13 equatorial; N17 on C13 axial; hydrogen bond N7-H···N17 2.10 Å | 0.0 |
| 2 | C1-N2-C4-C5 -79°; C4-C5-S6-N7 80°; C5-S6-N7-H28 149°; C12-C13-C14-F15 -38°; C12-C13-N17-C18 -51°; N2 on C4 equatorial; S6 on C5 equatorial; C14 on C13 axial; N17 on C13 equatorial | 6.0 |
| 3 | C1-N2-C4-C5 90°; C4-C5-S6-N7 150°; C5-S6-N7-H28 133°; C12-C13-C14-F15 -70°; C12-C13-N17-C18 38°; N2 on C4 axial; S6 on C5 axial; C14 on C13 equatorial; N17 on C13 axial | 8.1 |
| 4 | C1-N2-C4-C5 152°; C4-C5-S6-N7 -35°; C5-S6-N7-H28 -141°; C12-C13-C14-F15 79°; C12-C13-N17-C18 75°; N2 on C4 equatorial; S6 on C5 equatorial; C14 on C13 axial; N17 on C13 equatorial | 15.2 |
| 5 | C1-N2-C4-C5 100°; C4-C5-S6-N7 -172°; C5-S6-N7-H28 105°; C12-C13-C14-F15 -55°; C12-C13-N17-C18 152°; N2 on C4 equatorial; S6 on C5 equatorial; C14 on C13 axial; N17 on C13 equatorial | 16.6 |